Isomers (computed, isolated molecules, 298.15 K, machine-learned potential, ±0.2 kcal/mol):

C10H8ClF:

isomer	relative enthalpy (kcal/mol)
Fc1ccc(/C=C/C=C\Cl)cc1	0.0
Fc1ccc(/C=C/C=C/Cl)cc1	0.6
Fc1ccc(/C=C\C=C/Cl)cc1	2.4
Fc1ccc(/C=C\C=C\Cl)cc1	2.9

C14H19ClN2O:

isomer	relative enthalpy (kcal/mol)
CC(C)[C@H]1C[C@H](Cl)N[C@@H]1NC(=O)c1ccccc1	0.0
CC(C)[C@H]1C[C@@H](Cl)N[C@H]1NC(=O)c1ccccc1	1.1
CC(C)[C@H]1C[C@@H](Cl)N[C@@H]1NC(=O)c1ccccc1	2.2
CC(C)[C@H]1C[C@H](Cl)N[C@H]1NC(=O)c1ccccc1	2.4